**Reaction enthalpies from bond strengths, calculated (gas phase, 298.15 K, bond dissociation enthalpies in kJ/mol, machine-learned potential, ±1.9 kJ/mol)**

CC(=O)OC(Cl)Cl + CCl → CC(=O)OC(C)(Cl)Cl + Cl: ΔH -44.9 kJ/mol
  broken: C-H in CC(=O)OC(Cl)Cl 408.7, C-Cl in CCl 349.7
  formed: C-C in CC(=O)OC(C)(Cl)Cl 372.2, H-Cl in Cl 431.1

CC(C)C(Cl)Cl + BrBr → Br + CC(CBr)C(Cl)Cl: ΔH -43.6 kJ/mol
  broken: H-C in CC(C)C(Cl)Cl 428.5, Br-Br in BrBr 192.5
  formed: H-Br in Br 364.7, C-Br in CC(CBr)C(Cl)Cl 299.9

CN(C)C(Cl)Cl + C → CN(C)C(C)(Cl)Cl + [H][H]: ΔH 41.3 kJ/mol
  broken: C-H in CN(C)C(Cl)Cl 398.9, C-H in C 438.0
  formed: C-C in CN(C)C(C)(Cl)Cl 360.2, H-H in [H][H] 435.4

ClC(Cl)Br + N → NBr + ClCCl: ΔH 79.1 kJ/mol
  broken: Br-C in ClC(Cl)Br 249.1, N-H in N 448.6
  formed: Br-N in NBr 217.8, C-H in ClCCl 400.8